## Bond lengths and angles, computed (gas phase, atoms numbered as in the SMILES, hydrogens last)

### O=C(O)CC[C@H](CO)C1CC1

bond	length (Å)
O1=C2	1.204
C2-O3	1.349
C2-C4	1.505
C4-C5	1.521
C5-C6	1.530
C6-C7	1.523
C7-O8	1.416
C6-C9	1.509
C9-C10	1.499
C10-C11	1.504
C11-C9	1.509

angle	value (degrees)
O1-C2-O3	122.4
O1-C2-C4	126.0
O3-C2-C4	111.6
C2-C4-C5	112.4
C4-C5-C6	113.9
C5-C6-C7	110.9
C5-C6-C9	110.4
C7-C6-C9	110.5
C6-C7-O8	113.0
C6-C9-C10	118.9
C6-C9-C11	120.3
C10-C9-C11	60.0
C9-C10-C11	60.4
C10-C11-C9	59.7

### C[C@H]1C[C@](F)(S(C)(=O)=O)O[C@H](C(=O)n2nccn2)[C@@H]1C(C)(C)C

bond	length (Å)
C1-C2	1.526
C2-C3	1.532
C3-C4	1.513
C4-F5	1.381
C4-S6	1.829
S6-C7	1.760
S6=O8	1.433
S6=O9	1.430
C4-O10	1.370
O10-C11	1.427
C11-C12	1.514
C12=O13	1.193
C12-N14	1.427
N14:N15	1.340
N15:C16	1.321
C16:C17	1.410
C17:N18	1.321
C11-C19	1.544
C19-C20	1.557
C20-C21	1.530
C20-C22	1.533
C20-C23	1.535
C19-C2	1.560
N18:N14	1.334

angle	value (degrees)
C1-C2-C3	107.6
C1-C2-C19	111.9
C3-C2-C19	112.8
C2-C3-C4	112.6
C3-C4-F5	109.6
C3-C4-S6	111.4
C3-C4-O10	113.9
F5-C4-S6	105.6
F5-C4-O10	109.2
S6-C4-O10	106.7
C4-S6-C7	102.3
C4-S6-O8	106.8
C4-S6-O9	107.1
C7-S6-O8	109.5